Bond strengths (computed, gas phase, 298.15 K, some bonds left out, ±0.02 eV):

CC(=O)Nc1nnoc1[Si](C)(CSCBr)CC(C)(C)C:

bond	radicals formed	bond dissociation enthalpy (eV)
C-Br	[CH2]SC[Si](C)(CC(C)(C)C)c1onnc1NC(C)=O + bromine atom ([Br])	2.756
C-S	CC(=O)Nc1nnoc1[Si](C)(C[S])CC(C)(C)C + [CH2]Br	3.110
C-S	[CH2][Si](C)(CC(C)(C)C)c1onnc1NC(C)=O + [S]CBr	3.271
C-C	[CH2][Si](C)(CSCBr)c1onnc1NC(C)=O + tert-butyl radical (C[C](C)C)	3.595
C-Si	CC(=O)Nc1nnoc1[Si](C)CC(C)(C)C + [CH2]SCBr	3.691
C-C	C[C](C)C[Si](C)(CSCBr)c1onnc1NC(C)=O + methyl radical ([CH3])	3.696
C-Si	CC(=O)Nc1nnoc1[Si](C)CSCBr + [CH2]C(C)(C)C	3.829
C-H	CC(=O)Nc1nnoc1[Si](C)([CH]SCBr)CC(C)(C)C + hydrogen atom ([H])	3.977
C-Si	CC(=O)Nc1nnoc1[Si](CSCBr)CC(C)(C)C + methyl radical ([CH3])	4.022
C-C	methyl radical ([CH3]) + CC(C)(C)C[Si](C)(CSCBr)c1onnc1N[C]=O	4.039
C-H	CC(=O)Nc1nnoc1[Si](C)(CS[CH]Br)CC(C)(C)C + hydrogen atom ([H])	4.045
C-H	CC(=O)Nc1nnoc1[Si](C)([CH]C(C)(C)C)CSCBr + hydrogen atom ([H])	4.211
C-H	[CH2]C(=O)Nc1nnoc1[Si](C)(CSCBr)CC(C)(C)C + hydrogen atom ([H])	4.260
C-H	[CH2]C(C)(C)C[Si](C)(CSCBr)c1onnc1NC(C)=O + hydrogen atom ([H])	4.407
C-N	CC([NH])=O + CC(C)(C)C[Si](C)(CSCBr)c1[c]nno1	5.217

CCCC(F)COC:

bond	radicals formed	bond dissociation enthalpy (eV)
C-O	CCCC(F)C[O] + methyl radical ([CH3])	3.629
C-O	[CH2]C(F)CCC + methoxy radical (C[O])	3.721
C-C	CCC[CH]F + [CH2]OC	3.801
C-C	methyl radical ([CH3]) + [CH2]CC(F)COC	3.887
C-C	ethyl radical ([CH2]C) + [CH2]C(F)COC	3.907
C-C	[CH2]CC + COC[CH]F	3.995
C-H	CCCC(F)[CH]OC + hydrogen atom ([H])	4.108
C-H	[CH2]OCC(F)CCC + hydrogen atom ([H])	4.192
C-H	CCC[C](F)COC + hydrogen atom ([H])	4.277
C-H	C[CH]CC(F)COC + hydrogen atom ([H])	4.301
C-H	CC[CH]C(F)COC + hydrogen atom ([H])	4.357
C-H	[CH2]CCC(F)COC + hydrogen atom ([H])	4.417
C-F	CCC[CH]COC + fluorine atom ([F])	4.978

ClC1CS1:

bond	radicals formed	bond dissociation enthalpy (eV)
C-Cl	chlorine atom ([Cl]) + [CH]1CS1	3.612
C-H	Cl[C]1CS1 + hydrogen atom ([H])	4.310
C-H	ClC1[CH]S1 + hydrogen atom ([H])	4.311

CC(=O)Nc1nc(C#N)cc(C(C)(C)C)n1:

bond	radicals formed	bond dissociation enthalpy (eV)
C-C	C[C](C)c1cc(C#N)nc(NC(C)=O)n1 + methyl radical ([CH3])	3.291
C-C	methyl radical ([CH3]) + CC(C)(C)c1cc(C#N)nc(N[C]=O)n1	3.878
C-N	acetyl radical (C[C]=O) + CC(C)(C)c1cc(C#N)nc([NH])n1	4.028
C-H	[CH2]C(=O)Nc1nc(C#N)cc(C(C)(C)C)n1 + hydrogen atom ([H])	4.264
C-C	CC(=O)Nc1n[c]cc(C#N)n1 + tert-butyl radical (C[C](C)C)	4.272
C-H	[CH2]C(C)(C)c1cc(C#N)nc(NC(C)=O)n1 + hydrogen atom ([H])	4.449
N-H	CC(=O)[N]c1nc(C#N)cc(C(C)(C)C)n1 + hydrogen atom ([H])	4.691
C-N	CC([NH])=O + CC(C)(C)c1cc(C#N)n[c]n1	4.908
C-H	CC(=O)Nc1nc(C#N)[c]c(C(C)(C)C)n1 + hydrogen atom ([H])	5.030
C-C	CC(=O)Nc1n[c]cc(C(C)(C)C)n1 + [C]#N	5.375

COC(Cc1cccs1)(OC)S(C)(=O)=O:

bond	radicals formed	bond dissociation enthalpy (eV)
C-S	CO[C](Cc1cccs1)OC + C[S](=O)=O	2.822
C-S	COC(Cc1cccs1)(OC)[S](=O)=O + methyl radical ([CH3])	2.846
C-C	CO[C](OC)S(C)(=O)=O + [CH2]c1cccs1	3.132
C-O	methoxy radical (C[O]) + CO[C](Cc1cccs1)S(C)(=O)=O	3.664
C-H	COC([CH]c1cccs1)(OC)S(C)(=O)=O + hydrogen atom ([H])	3.765
C-H	[CH2]OC(Cc1cccs1)(OC)S(C)(=O)=O + hydrogen atom ([H])	4.254
C-H	[CH2]S(=O)(=O)C(Cc1cccs1)(OC)OC + hydrogen atom ([H])	4.511
C-C	[CH2]C(OC)(OC)S(C)(=O)=O + [c]1cccs1	4.763
C-H	COC(Cc1c[c]cs1)(OC)S(C)(=O)=O + hydrogen atom ([H])	5.015
C-H	COC(Cc1[c]ccs1)(OC)S(C)(=O)=O + hydrogen atom ([H])	5.058
C-H	COC(Cc1cc[c]s1)(OC)S(C)(=O)=O + hydrogen atom ([H])	5.104

C=C(C)C(=O)C(=O)P(C)C:

bond	radicals formed	bond dissociation enthalpy (eV)
C-P	C=C(C)C(=O)[C]=O + C[P]C	2.699
C-C	C=C(C)[C]=O + CP(C)[C]=O	2.845
C-P	C=C(C)C(=O)C(=O)[P]C + methyl radical ([CH3])	3.181
C-H	[CH2]C(=C)C(=O)C(=O)P(C)C + hydrogen atom ([H])	3.919
C-C	C=[C]C + CP(C)C(=O)[C]=O	3.955
C-H	[CH2]P(C)C(=O)C(=O)C(=C)C + hydrogen atom ([H])	4.203
C-C	C=[C]C(=O)C(=O)P(C)C + methyl radical ([CH3])	4.258
C-H	[CH]=C(C)C(=O)C(=O)P(C)C + hydrogen atom ([H])	4.800

COCNc1ccccc1:

bond	radicals formed	bond dissociation enthalpy (eV)
C-N	[CH2]OC + [NH]c1ccccc1	3.207
C-O	methoxy radical (C[O]) + [CH2]Nc1ccccc1	3.505
C-O	methyl radical ([CH3]) + [O]CNc1ccccc1	3.666
N-H	COC[N]c1ccccc1 + hydrogen atom ([H])	3.907
C-H	CO[CH]Nc1ccccc1 + hydrogen atom ([H])	4.052
C-H	[CH2]OCNc1ccccc1 + hydrogen atom ([H])	4.190
C-N	COC[NH] + phenyl radical ([c]1ccccc1)	4.401
C-H	COCNc1c[c]ccc1 + hydrogen atom ([H])	4.870
C-H	COCNc1[c]cccc1 + hydrogen atom ([H])	4.897
C-H	COCNc1cc[c]cc1 + hydrogen atom ([H])	4.925

CCc1ccc(C)cc1:

bond	radicals formed	bond dissociation enthalpy (eV)
C-C	methyl radical ([CH3]) + [CH2]c1ccc(C)cc1	3.348
C-H	C[CH]c1ccc(C)cc1 + hydrogen atom ([H])	3.783
C-H	[CH2]c1ccc(CC)cc1 + hydrogen atom ([H])	3.870
C-H	[CH2]Cc1ccc(C)cc1 + hydrogen atom ([H])	4.410
C-C	ethyl radical ([CH2]C) + Cc1cc[c]cc1	4.433
C-C	CCc1cc[c]cc1 + methyl radical ([CH3])	4.475
C-H	CCc1[c]cc(C)cc1 + hydrogen atom ([H])	4.870
C-H	CCc1c[c]c(C)cc1 + hydrogen atom ([H])	4.870